Reaction thermochemistry (calculated, isolated molecules, 298.15 K, ±3 kJ/mol):

reaction: type; ΔH (kJ/mol); ΔG (kJ/mol)
CC(CN=CCC(C)(C)C)=NO + water, O ⇌ CC(=O)CN=CCC(C)(C)C + hydroxylamine, NO: reverse of the oxime formation; 46.7; 40.9
CC(=O)CN=CCC(C)(C)Cl + hydrogen chloride, Cl ⇌ CC(=O)CN=CCC(C)C + chlorine, ClCl: reverse of the chlorination of a saturated carbon; 138.4; 133.4
CC(CN=CCC(F)(F)F)=NO + water, O ⇌ CC(=O)CN=CCC(F)(F)F + hydroxylamine, NO: reverse of the oxime formation; 48.0; 42.8
ethane, CC + NC(=O)CC=NCC=O ⇌ CC(=O)CN=CCC(N)=O + methane, C: reverse of the exchange of groups with methane; -45.4; -42.8
COC(C)(O)CN=CCC1CC1 ⇌ CC(=O)CN=CCC1CC1 + methanol, CO: reverse of the addition of methanol to the carbonyl group; 48.9; -8.8
CC(O)CN=CCC=O ⇌ CC(=O)CN=CCC=O + hydrogen, [H][H]: reverse of the hydrogenation of the C=O bond; 69.0; 29.9
CC(CN=CCCO)=NO + water, O ⇌ CC(=O)CN=CCCO + hydroxylamine, NO: reverse of the oxime formation; 47.5; 42.1
CC(=O)CNCCCl ⇌ CC(=O)CN=CCCl + hydrogen, [H][H]: reverse of the hydrogenation of the C=N bond; 97.5; 60.7